Computed enthalpies of isomers (isolated molecules, 298.15 K)

C19H19N3O2 (±4 kJ/mol):

isomer: relative enthalpy (kJ/mol)
CCOc1ccc(/N=N/c2cc3cccnc3cc2OC)cc1C: 181.9
CC(C)(C[N+](=O)[O-])c1cc2cccnc2nc1Cc1ccccc1: 256.7
O=C(Cc1nc2ccncc2o1)N1CCCCc2ccccc2C1: 0.0

C8H9NO4 (±1 kJ/mol):

CC#C/C=N\OC(=O)COC(C)=O: 0.0
CC#C/C=N/OC(=O)COC(C)=O: 0.8

C12H12FNO (±1 kJ/mol):

Fc1cccc(/N=C/[C@H]2O[C@H]3CC[C@@H]23)c1: 3.1
Fc1cccc(/N=C/[C@H]2O[C@@H]3CC[C@H]23)c1: 0.0